Heats of reaction, calculated (gas phase, 298.15 K, machine-learned potential, ±0.6 kcal/mol)

reaction: type, heat of reaction (kcal/mol), ΔG (kcal/mol)
CN(C)C=Cc1cccs1 + Cl ⇌ CN(C)C(Cl)Cc1cccs1: addition of hydrogen chloride to the C=C bond, -12.1, -1.1
CN(C)C=Cc1cccs1 + O[N+](=O)[O-] ⇌ CN(C)C=Cc1sccc1[N+](=O)[O-] + O: nitration of the aromatic ring with nitric acid, -30.9, -29.5
COC(=O)C=CC(C)(C)C + Cl ⇌ COC(=O)C(Cl)CC(C)(C)C: addition of hydrogen chloride to the C=C bond, -8.8, 2.4
COC(=O)C=CC(C)(C)C + O ⇌ COC(=O)CC(O)C(C)(C)C: addition of water to the C=C bond, -10.5, 1.3
COC(=O)C=CC1CCC1 + [H][H] ⇌ COC(=O)CCC1CCC1: hydrogenation of the C=C bond, -27.1, -18.3
COC(=O)C=CC1CCC1 + C ⇌ C=CC(=O)OC + CC1CCC1: exchange of groups with methane, 6.4, 4.5
COC(=O)C=CC=[N+]=[N-] + C ⇌ CC=CC=[N+]=[N-] + COC=O: exchange of groups with methane, 13.2, 10.5
COC(=O)C=CC=[N+]=[N-] + O ⇌ CO + [N-]=[N+]=CC=CC(=O)O: hydrolysis of the C(=O)-O bond, 5.8, 4.2
COC(=O)C=CCC#N + O ⇌ COC(=O)CC(O)CC#N: addition of water to the C=C bond, -12.7, -0.7
COC(=O)C=CCC#N + Br ⇌ COC(=O)C(Br)CCC#N: addition of hydrogen bromide to the C=C bond, -13.8, -2.8
COC(=O)C=CCC(=O)O + C ⇌ CC(=O)O + CC=CC(=O)OC: exchange of groups with methane, 0.1, -2.5
COC(=O)C=CCC(=O)O + Cl ⇌ COC(=O)C(Cl)CCC(=O)O: addition of hydrogen chloride to the C=C bond, -12.3, -1.1
COC(=O)C=CCC(C)=O + CO ⇌ COC(=O)C=CCC(C)(O)OC: addition of methanol to the carbonyl group, -10.3, 3.4
COC(=O)C=CCC(C)=O + O ⇌ COC(=O)C(O)CCC(C)=O: addition of water to the C=C bond, -11.7, 0.6
COC(=O)C=CCc1ccccc1 + C=CC=C ⇌ COC(=O)C1CC=CCC1Cc1ccccc1: Diels-Alder reaction with 1,3-butadiene, -38.5, -23.4
COC(=O)C=CCc1ccccc1 + [H][H] ⇌ COC(=O)CCCc1ccccc1: hydrogenation of the C=C bond, -27.9, -18.8